**Computed conformers (gas phase, atoms numbered as in the SMILES, hydrogens last, ±0.4 kJ/mol)**

O=C1NC(=O)[C@H](c2ccc(Cl)cc2)[C@H]1[SiH3]

conformer,shape,relative energy (kJ/mol)
1,C4-C6-C7-C8 -46°,0.0
2,C4-C6-C7-C8 35°,4.0

O=C1NC(=O)[C@H](c2ccc(F)cc2)[C@H]1B(O)O

conformer,shape,relative energy (kJ/mol)
1,C4-C6-C7-C8 155°; C6-C14-B15-O16 154°; C14-B15-O16-H25 -6°; C14-B15-O17-H26 -179°; hydrogen bond O16-H···O1 2.02 Å,0.0
2,C4-C6-C7-C8 124°; C6-C14-B15-O16 -38°; C14-B15-O16-H25 -3°; C14-B15-O17-H26 -1°; hydrogen bond O17-H···O1 2.02 Å,13.8
3,C4-C6-C7-C8 -12°; C6-C14-B15-O16 -105°; C14-B15-O16-H25 178°; C14-B15-O17-H26 -178°,35.1